Bonds broken and formed, calculated (gas phase, 298.15 K, bond dissociation enthalpies in kJ/mol, ±2 kJ/mol):

C#CCC(C=C)OC#N + ClCl → C#CCC(Cl)(C=C)OC#N + Cl; broken C-H in C#CCC(C=C)OC#N 361, Cl-Cl in ClCl 242; formed C-Cl in C#CCC(Cl)(C=C)OC#N 288, H-Cl in Cl 431; ΔH 603 - 719 = -116 kJ/mol

OCn1cnnc1 + ClCl → Cl + OCn1cnnc1Cl; broken H-C in OCn1cnnc1 495, Cl-Cl in ClCl 242; formed H-Cl in Cl 431, C-Cl in OCn1cnnc1Cl 415; ΔH 737 - 846 = -109 kJ/mol